**Calculated geometry (isolated molecules, Å, at the energy minimum)**

C=C[C@@H]1O[C@@H]2OCCC[C@H]2C[C@H]1[C@@](C)(NOC#N)c1ccsc1, C17H22N2O3S

45
C=C[C@@H]1O[C@@H]2OCCC[C@H]2C[C@H]1[C@@](C)(NOC#N)c1ccsc1
C 3.75 2.15 0.62
H 1.28 -4.19 -1.85
C -1.54 -0.35 0.60
C -0.99 2.57 -0.14
H 0.48 -0.25 1.24
C 0.83 -2.17 -2.44
H -3.85 0.55 3.05
H 0.98 -2.16 -0.30
H -1.52 -3.60 -2.91
H 1.15 3.90 -0.95
H 0.82 -4.04 -3.54
C -2.20 -0.14 1.93
C -0.12 0.24 0.47
H 1.87 -1.91 -2.62
H -1.71 -1.69 -1.60
C 0.00 1.77 0.70
C -1.05 -2.14 -0.83
H 1.46 0.18 -1.02
H -1.29 1.89 2.27
O -1.49 -1.76 0.44
C -0.82 -4.02 -2.16
C 0.43 -0.17 -0.90
C 0.61 -3.68 -2.54
N -0.34 2.21 2.07
N 1.79 2.74 4.52
H -0.16 0.30 -1.69
O 0.40 1.37 3.04
H -0.98 -5.09 -2.12
C 1.79 3.25 -0.38
H -2.18 0.07 -0.19
H -0.84 2.37 -1.20
C 0.37 -1.68 -1.07
C 2.58 1.58 1.01
H 0.24 -1.66 -3.22
C -3.39 0.44 2.08
H -1.67 -0.53 2.79
H -0.87 3.63 0.04
H -2.02 2.30 0.11
S 3.48 3.46 -0.45
O -1.17 -3.53 -0.87
H 4.75 1.88 0.91
H -3.95 0.81 1.22
C 1.12 2.13 3.80
C 1.43 2.21 0.44
H 2.54 0.73 1.68

Rotational constants (GHz): 0.342, 0.172, 0.134

C=C[C@@H]1O[C@H]2OCCC[C@@H]2C[C@H]1[C@](C)(NOC#N)c1ccsc1, C17H22N2O3S

45
C=C[C@@H]1O[C@H]2OCCC[C@@H]2C[C@H]1[C@](C)(NOC#N)c1ccsc1
H 4.31 0.42 -0.71
O 0.58 0.83 -1.35
H 3.16 -1.46 0.75
C 2.72 -0.64 1.32
C 1.42 -0.21 0.66
C -1.12 2.21 0.70
C -2.59 -1.30 1.42
N -2.94 0.32 -0.41
C -0.38 -0.20 -1.61
H 3.29 1.31 2.03
H 0.12 -1.72 1.48
H -0.36 4.12 1.46
C 0.11 -1.18 -2.65
C -1.34 0.97 2.65
C 1.74 0.37 -0.70
C -1.94 -0.26 0.51
H -1.22 0.34 -2.03
H -1.27 -0.63 -4.15
H 0.91 -2.18 -0.00
S -0.74 2.47 3.21
H 2.25 -0.38 -1.32
N -3.87 -0.32 -3.49
H -3.39 -0.84 2.00
H -1.53 0.18 3.36
C 3.82 1.14 -0.04
H 4.66 0.25 1.72
C -1.48 0.95 1.29
C 3.68 0.54 1.35
H 0.98 0.60 1.24
H 4.41 2.05 -0.03
H -3.00 -2.11 0.83
H -1.14 2.40 -0.36
O 2.56 1.50 -0.59
H 0.92 -1.84 -2.38
C -0.70 3.11 1.63
H -3.70 0.68 0.17
H -1.29 -1.87 -0.69
O -3.62 -0.81 -1.10
H -1.86 -1.72 2.11
C -3.74 -0.52 -2.35
H -0.09 -1.99 -4.58
C -0.44 -1.27 -3.86
C -0.82 -0.95 -0.33
C 0.41 -1.34 0.50
H 2.53 -1.02 2.33

Rotational constants (GHz): 0.318, 0.228, 0.163

C=C[C@@H]1OC[C@@H](C(C)=O)[C@@H](C#N)[C@@H]1C(=O)O, C11H13NO4

29
C=C[C@@H]1OC[C@@H](C(C)=O)[C@@H](C#N)[C@@H]1C(=O)O
O -1.22 0.16 -3.42
N -2.74 -1.87 -0.14
H -1.75 1.05 0.44
H 3.65 -1.16 0.52
C 1.96 -1.51 1.72
C 0.53 1.18 1.71
H 1.53 1.87 3.12
C -0.45 0.52 -1.20
H 3.97 -1.79 2.24
H 1.18 -0.24 -2.40
O 1.12 1.02 2.90
O 0.49 2.23 1.13
C 0.92 -1.13 0.71
H -2.33 2.49 -1.59
H -0.62 -0.55 2.10
H 0.34 -2.03 0.46
H 0.05 1.48 -1.05
C -1.14 0.20 0.13
H 1.58 -1.84 2.67
C 3.27 -1.49 1.48
C -2.04 -0.96 -0.01
C -2.62 1.58 -2.12
H -3.35 1.05 -1.51
C 0.61 -0.53 -1.53
H -3.07 1.83 -3.07
H 0.14 -1.50 -1.73
O 1.53 -0.64 -0.46
C -1.42 0.69 -2.35
C -0.11 -0.11 1.24

Rotational constants (GHz): 0.847, 0.393, 0.366

C=C[C@@H]1OC[C@@H](C(C)=O)[C@H](C#N)[C@H]1C(=O)O, C11H13NO4

29
C=C[C@@H]1OC[C@@H](C(C)=O)[C@H](C#N)[C@H]1C(=O)O
C 2.59 1.14 -0.42
O -2.01 -2.66 -0.87
C -3.36 -0.66 2.08
C -0.79 -0.73 -0.25
H -2.16 -3.59 -0.63
H 0.60 2.74 0.68
C 1.23 -1.22 -1.59
H 3.05 1.19 -2.48
C 0.73 -0.53 -0.40
C 0.44 1.66 0.74
O 3.21 0.76 0.55
C 3.24 1.80 -1.60
C -1.29 0.10 0.95
H -3.35 0.50 0.33
C 1.08 0.96 -0.46
H 0.67 1.38 -1.38
H 1.22 -0.97 0.48
O -0.96 1.46 0.76
H 4.31 1.90 -1.43
H 0.91 1.29 1.66
C -1.10 -2.18 -0.01
N 1.62 -1.71 -2.56
O -0.59 -2.84 0.86
H 2.79 2.77 -1.78
H -2.79 -1.16 2.85
H -0.80 -0.29 1.85
C -2.77 0.01 1.09
H -1.30 -0.39 -1.15
H -4.44 -0.73 2.14

Rotational constants (GHz): 0.822, 0.407, 0.312